Bond strengths (calculated, isolated molecules, 298.15 K, ±0.6 kcal/mol):

N#Cc1ccc(C2C(=O)OCC2CC(=O)O)cc1:

bond: radicals formed, bond dissociation enthalpy (kcal/mol)
C-C: [C]#N + O=C(O)CC1COC(=O)C1c1cc[c]cc1, 133.6
C-C: N#Cc1cc[c]cc1 + O=C(O)CC1[CH]C(=O)OC1, 98.5
C-C: N#Cc1ccc(C2[CH]COC2=O)cc1 + [CH2]C(=O)O, 86.0
C-C: [CH2]C1COC(=O)C1c1ccc(C#N)cc1 + O=[C]O, 92.9
C-O: N#Cc1ccc(C2C(=O)OCC2C[C]=O)cc1 + hydroxyl radical ([OH]), 110.4
C-H: N#Cc1[c]cc(C2C(=O)OCC2CC(=O)O)cc1 + hydrogen atom ([H]), 114.9
C-H: N#Cc1c[c]c(C2C(=O)OCC2CC(=O)O)cc1 + hydrogen atom ([H]), 113.9
C-H: N#Cc1ccc([C]2C(=O)OCC2CC(=O)O)cc1 + hydrogen atom ([H]), 82.7
C-H: N#Cc1ccc(C2C(=O)O[CH]C2CC(=O)O)cc1 + hydrogen atom ([H]), 97.5
C-H: N#Cc1ccc(C2[C](CC(=O)O)COC2=O)cc1 + hydrogen atom ([H]), 98.0
C-H: N#Cc1ccc(C2C(=O)OCC2[CH]C(=O)O)cc1 + hydrogen atom ([H]), 95.1
O-H: N#Cc1ccc(C2C(=O)OCC2CC([O])=O)cc1 + hydrogen atom ([H]), 111.3

N#Cc1ccc(C2CCOC2=O)cc1:

C-C: [C]#N + O=C1OCCC1c1cc[c]cc1, 133.8
C-C: N#Cc1cc[c]cc1 + O=C1[CH]CCO1, 97.2
C-H: N#Cc1[c]cc(C2CCOC2=O)cc1 + hydrogen atom ([H]), 114.6
C-H: N#Cc1c[c]c(C2CCOC2=O)cc1 + hydrogen atom ([H]), 112.8
C-H: N#Cc1ccc([C]2CCOC2=O)cc1 + hydrogen atom ([H]), 81.9
C-H: N#Cc1ccc(C2[CH]COC2=O)cc1 + hydrogen atom ([H]), 99.2
C-H: N#Cc1ccc(C2C[CH]OC2=O)cc1 + hydrogen atom ([H]), 97.8